## Computed conformers (isolated molecules, atoms numbered as in the SMILES, hydrogens last, machine-learned potential, ±0.4 kJ/mol)

### C(=N\c1ccccc1)/c1ccc2nncnc2c1

| conformer | shape | ΔE (kJ/mol) |
| --- | --- | --- |
| 1 | C1-N2-C3-C4 140°; N2-C1-C9-C10 177° | 0.0 |
| 2 | C1-N2-C3-C4 90°; N2-C1-C9-C10 0° | 1.1 |

### CC(=O)O[C@@H]1CN(N(C)C)CCO1

| conformer | shape | ΔE (kJ/mol) |
| --- | --- | --- |
| 1 | C1-C2-O4-C5 -177°; C2-O4-C5-C6 -157°; C6-N7-N8-C9 151°; O4 on C5 equatorial; N8 on N7 equatorial | 0.0 |
| 2 | C1-C2-O4-C5 -178°; C2-O4-C5-C6 -84°; C6-N7-N8-C9 -43°; O4 on C5 equatorial; N8 on N7 equatorial | 2.7 |
| 3 | C1-C2-O4-C5 -178°; C2-O4-C5-C6 -88°; C6-N7-N8-C9 -83°; O4 on C5 equatorial; N8 on N7 equatorial | 4.2 |
| 4 | C1-C2-O4-C5 174°; C2-O4-C5-C6 63°; C6-N7-N8-C9 -42°; O4 on C5 equatorial; N8 on N7 equatorial | 14.6 |
| 5 | C1-C2-O4-C5 175°; C2-O4-C5-C6 63°; C6-N7-N8-C9 153°; O4 on C5 equatorial; N8 on N7 equatorial | 14.9 |

### CC(=O)[C@@H]1CCc2ccncc21

| conformer | shape | ΔE (kJ/mol) |
| --- | --- | --- |
| 1 | C1-C2-C4-C5 -176° | 0.0 |
| 2 | C1-C2-C4-C5 50° | 5.2 |
| 3 | C1-C2-C4-C5 53° | 5.8 |
| 4 | C1-C2-C4-C5 -152° | 6.3 |
| 5 | C1-C2-C4-C5 -59° | 7.3 |